# Computed bonds broken and formed (gas phase, 298.15 K, bond dissociation enthalpies in kcal/mol, machine-learned potential, ±0.5 kcal/mol)

CCCNC(=O)NC + hydrogen chloride, Cl → CNC(=O)NCC(C)Cl + hydrogen, [H][H]; broken C-H in CCCNC(=O)NC 99.1, Cl-H in hydrogen chloride, Cl 103.0; formed C-Cl in CNC(=O)NCC(C)Cl 87.5, H-H in hydrogen, [H][H] 104.1; ΔH 202.1 - 191.6 = 10.5 kcal/mol

CCCNC(=O)NCC + hydrogen sulfide, S → CCS + CCNC(=O)NC; broken C-C in CCCNC(=O)NCC 82.7, S-H in hydrogen sulfide, S 90.9; formed C-S in CCS 74.3, C-H in CCNC(=O)NC 93.5; ΔH 173.6 - 167.8 = 5.8 kcal/mol